Computed bonds broken and formed (gas phase, 298.15 K, bond dissociation enthalpies in kJ/mol, ±2 kJ/mol)

CSC1CC(S)CO1 + hydrogen chloride (Cl) -> CSC1CC(Cl)CO1 + hydrogen sulfide (S); broken C-S in CSC1CC(S)CO1 304.2, Cl-H in hydrogen chloride (Cl) 431.1; formed C-Cl in CSC1CC(Cl)CO1 345.6, S-H in hydrogen sulfide (S) 380.5; ΔH 735.3 - 726.1 = 9.2 kJ/mol